## Calculated vibrations (gas phase, harmonic)

### O=C([C@H]1C[C@H]2CCC[C@H]2CCN1)[C@H]1CN1C(=O)O, C13H20N2O3

Harmonic vibrations (cm^-1): 19, 38, 50, 74, 91, 118, 158, 184, 188, 223, 237, 260, 289, 304, 322, 345, 384, 438, 454, 504, 515, 544, 583, 589, 655, 682, 715, 763, 796, 805, 819, 838, 852, 864, 900, 906, 918, 938, 958, 966, 982, 988, 1025, 1037, 1040, 1052, 1055, 1076, 1083, 1098, 1106, 1135, 1141, 1158, 1172, 1186, 1202, 1208, 1232, 1237, 1253, 1271, 1282, 1292, 1306, 1312, 1322, 1332, 1348, 1352, 1356, 1374, 1385, 1396, 1404, 1413, 1436, 1476, 1490, 1493, 1496, 1498, 1500, 1506, 1518, 1518, 1776, 1850, 3015, 3022, 3025, 3032, 3032, 3041, 3044, 3047, 3055, 3067, 3086, 3088, 3092, 3093, 3110, 3133, 3136, 3232, 3255, 3479
Zero-point energy: 206.6 kcal/mol
Entropy at 298.15 K (vibrations below 60 cm^-1 counted as 60): 536.1 J/(mol K)
Rotational constants (GHz): 0.849, 0.239, 0.206

### O=C([C@H]1C[C@H]2CCC[C@H]2CCN1)[C@@H]1CN1C(=O)O, C13H20N2O3

Harmonic vibrations (cm^-1): 19, 30, 53, 74, 102, 111, 157, 188, 206, 219, 232, 285, 289, 312, 331, 346, 377, 397, 452, 516, 525, 550, 563, 587, 608, 614, 709, 727, 746, 757, 795, 822, 848, 854, 858, 887, 906, 926, 941, 960, 967, 990, 999, 1019, 1024, 1034, 1043, 1071, 1096, 1105, 1114, 1128, 1138, 1166, 1173, 1179, 1190, 1194, 1206, 1242, 1250, 1258, 1280, 1294, 1310, 1317, 1327, 1342, 1346, 1347, 1353, 1361, 1373, 1392, 1398, 1403, 1422, 1457, 1486, 1491, 1495, 1503, 1506, 1512, 1518, 1529, 1753, 1812, 3018, 3020, 3027, 3030, 3033, 3036, 3040, 3045, 3048, 3066, 3084, 3089, 3092, 3100, 3103, 3133, 3175, 3239, 3527, 3801
Zero-point energy: 206.6 kcal/mol
Entropy at 298.15 K (vibrations below 60 cm^-1 counted as 60): 536.1 J/(mol K)
Rotational constants (GHz): 1.082, 0.219, 0.203

### O=C([C@H]1C[C@H]2CCC[C@@H]2CCN1)[C@H]1CN1C(=O)O, C13H20N2O3

Harmonic vibrations (cm^-1): 18, 28, 43, 53, 80, 105, 138, 160, 179, 198, 228, 265, 282, 296, 317, 330, 343, 429, 452, 498, 520, 544, 560, 570, 603, 626, 661, 706, 747, 774, 782, 789, 810, 826, 865, 901, 921, 922, 940, 964, 969, 996, 1010, 1029, 1034, 1047, 1061, 1093, 1102, 1108, 1115, 1135, 1143, 1162, 1164, 1175, 1188, 1198, 1210, 1234, 1256, 1271, 1278, 1297, 1302, 1309, 1327, 1329, 1331, 1347, 1354, 1373, 1380, 1390, 1399, 1406, 1412, 1446, 1481, 1491, 1494, 1499, 1506, 1508, 1512, 1522, 1768, 1820, 2975, 2988, 3000, 3020, 3030, 3034, 3036, 3038, 3055, 3064, 3073, 3080, 3086, 3094, 3114, 3131, 3210, 3237, 3550, 3808
Zero-point energy: 206.0 kcal/mol
Entropy at 298.15 K (vibrations below 60 cm^-1 counted as 60): 548.2 J/(mol K)
Rotational constants (GHz): 1.064, 0.199, 0.179

### O=C([C@H]1C[C@H]2CCC[C@@H]2CCN1)[C@@H]1CN1C(=O)O, C13H20N2O3

Harmonic vibrations (cm^-1): 16, 40, 44, 61, 75, 101, 138, 161, 179, 197, 254, 271, 292, 307, 315, 330, 353, 440, 488, 501, 514, 529, 561, 569, 609, 627, 668, 702, 744, 750, 778, 784, 803, 829, 866, 897, 918, 922, 941, 957, 969, 1004, 1006, 1030, 1039, 1047, 1064, 1092, 1100, 1118, 1129, 1133, 1142, 1162, 1170, 1185, 1195, 1200, 1211, 1230, 1258, 1268, 1279, 1295, 1299, 1302, 1319, 1329, 1331, 1346, 1357, 1372, 1382, 1393, 1396, 1405, 1413, 1458, 1481, 1492, 1495, 1499, 1502, 1513, 1516, 1522, 1755, 1795, 2975, 2989, 2999, 3022, 3030, 3034, 3035, 3039, 3053, 3063, 3083, 3085, 3089, 3094, 3112, 3137, 3226, 3243, 3552, 3801
Zero-point energy: 206.1 kcal/mol
Entropy at 298.15 K (vibrations below 60 cm^-1 counted as 60): 545.8 J/(mol K)
Rotational constants (GHz): 0.874, 0.237, 0.234

### O=C([C@@H]1C[C@@H]2CCCC[C@@H]2C1)n1cnnc1, C12H17N3O

Harmonic vibrations (cm^-1): 31, 48, 68, 110, 145, 159, 186, 254, 277, 304, 317, 349, 367, 418, 473, 499, 587, 603, 624, 672, 680, 721, 759, 787, 818, 833, 855, 868, 877, 891, 919, 934, 943, 962, 974, 995, 1012, 1033, 1048, 1065, 1077, 1085, 1109, 1112, 1126, 1169, 1183, 1206, 1224, 1232, 1249, 1264, 1278, 1292, 1301, 1318, 1330, 1342, 1350, 1358, 1366, 1377, 1381, 1392, 1407, 1408, 1418, 1489, 1493, 1496, 1500, 1506, 1519, 1520, 1540, 1796, 3008, 3016, 3023, 3026, 3032, 3039, 3050, 3066, 3067, 3072, 3074, 3079, 3084, 3096, 3123, 3283, 3294
Zero-point energy: 178.8 kcal/mol
Entropy at 298.15 K (vibrations below 60 cm^-1 counted as 60): 479.8 J/(mol K)
Rotational constants (GHz): 1.442, 0.279, 0.273

### O=C([C@H]1C[C@H]2CCNC[C@H]2CCS1)[C@]1(S)OCC[C@H]1F, C14H22FNO2S2

Harmonic vibrations (cm^-1): 39, 46, 53, 94, 96, 111, 138, 153, 175, 179, 182, 199, 204, 247, 253, 278, 301, 306, 331, 345, 375, 389, 426, 437, 450, 464, 523, 558, 569, 601, 644, 666, 692, 704, 720, 746, 780, 812, 830, 843, 856, 877, 904, 928, 938, 948, 957, 970, 984, 991, 1005, 1012, 1042, 1050, 1066, 1075, 1078, 1103, 1120, 1134, 1150, 1157, 1168, 1178, 1205, 1214, 1225, 1236, 1241, 1252, 1270, 1283, 1298, 1309, 1318, 1320, 1323, 1345, 1354, 1361, 1367, 1374, 1379, 1391, 1397, 1400, 1418, 1420, 1468, 1481, 1481, 1485, 1490, 1498, 1500, 1519, 1523, 1748, 2715, 2986, 3012, 3019, 3022, 3024, 3034, 3036, 3060, 3061, 3063, 3066, 3068, 3078, 3079, 3089, 3114, 3117, 3132, 3146, 3164, 3518
Zero-point energy: 221.8 kcal/mol
Entropy at 298.15 K (vibrations below 60 cm^-1 counted as 60): 590.3 J/(mol K)
Rotational constants (GHz): 0.602, 0.176, 0.160